Distorted molecules: calculated positions (bohr), relaxed positions (bohr), forces (hartree/bohr, ±0.00018) and work on the way back, half of force times distance (hartree); atoms in the order of the SMILES, hydrogens last

## COC(=O)NCC(=O)O

atom,x (bohr),y (bohr),z (bohr),x0 (bohr),y0 (bohr),z0 (bohr),Fx (hartree/bohr),Fy (hartree/bohr),Fz (hartree/bohr),work (hartree)
C1,-2.974,5.197,-1.287,-2.921,5.326,-1.325,0.0219,0.0953,-0.0266,0.0072
O2,-1.729,3.547,0.213,-1.818,3.468,0.293,0.0028,-0.0389,0.0398,0.0030
C3,-0.930,1.469,-0.951,-0.843,1.472,-0.947,0.0411,-0.0343,-0.0237,0.0017
O4,-0.831,1.128,-3.253,-0.867,1.213,-3.220,-0.0140,0.0093,0.0264,0.0011
N5,0.126,-0.258,0.686,0.171,-0.202,0.689,-0.0095,0.0303,0.0447,0.0007
C6,1.365,-2.496,-0.124,1.299,-2.488,-0.228,-0.0152,-0.0264,-0.0527,0.0031
C7,2.287,-4.082,2.121,2.260,-3.994,1.979,-0.0086,0.0442,0.0035,0.0018
O8,2.107,-3.371,4.322,2.082,-3.378,4.159,0.0032,-0.0200,-0.0332,0.0027
O9,3.408,-6.186,1.328,3.357,-6.147,1.212,-0.0177,0.0234,-0.0319,0.0028
H10,-1.504,5.881,-2.740,-1.515,6.079,-2.618,-0.0250,0.0023,0.0200,0.0016
H11,-3.727,6.898,-0.077,-3.610,6.795,-0.075,0.0178,-0.0371,-0.0232,0.0029
H12,-4.416,4.473,-2.427,-4.466,4.514,-2.408,-0.0265,-0.0195,-0.0084,0.0002
H13,0.175,0.122,2.640,0.118,0.106,2.562,-0.0019,-0.0055,-0.0350,0.0015
H14,-0.082,-3.664,-1.344,-0.048,-3.645,-1.278,0.0270,0.0138,0.0259,0.0014
H15,2.905,-2.133,-1.624,2.871,-2.111,-1.507,-0.0159,-0.0040,0.0299,0.0020
H16,3.884,-6.962,2.804,3.924,-7.011,2.716,0.0202,-0.0329,0.0445,-0.0007

Sum of the work: 0.0330 hartree. Energy above the relaxed shape: 0.0335 hartree

## Cc1ccc(N[C@@H](N)C(=O)O)cc1

atom,x (bohr),y (bohr),z (bohr),x0 (bohr),y0 (bohr),z0 (bohr),Fx (hartree/bohr),Fy (hartree/bohr),Fz (hartree/bohr),work (hartree)
C1,-2.466,6.996,2.386,-2.330,7.153,2.732,0.0158,0.2964,0.0790,0.0380
C2,-2.010,4.686,2.188,-1.806,4.525,1.789,0.1309,-0.3292,-0.1343,0.0666
C3,-3.638,2.752,1.206,-3.778,2.909,1.101,0.0035,0.1069,0.0604,0.0050
C4,-3.260,0.408,0.409,-3.319,0.499,0.195,0.0497,0.0025,-0.0126,0.0000
C5,-1.022,-0.473,-0.386,-0.843,-0.392,-0.075,0.1686,-0.0364,0.0649,0.0237
N6,-0.327,-3.147,-0.957,-0.471,-2.861,-0.946,-0.1257,0.0564,0.0096,0.0172
C7,2.053,-3.759,-1.727,1.972,-3.653,-1.801,-0.0405,0.0952,-0.1107,0.0108
N8,3.797,-4.456,-0.117,3.677,-4.581,0.157,0.0587,-0.0897,0.1703,0.0254
C9,1.298,-5.654,-3.774,1.587,-5.756,-3.765,0.2105,-0.0854,0.0423,0.0350
O10,-0.251,-6.006,-5.145,-0.258,-5.888,-5.078,-0.1877,0.0308,-0.0977,-0.0008
O11,3.150,-7.625,-4.228,3.512,-7.365,-3.912,0.0694,0.0765,0.1193,0.0414
C12,1.506,1.006,0.746,1.138,1.205,0.606,-0.4066,0.1248,0.0089,0.0866
C13,0.671,3.614,1.617,0.644,3.624,1.524,-0.0342,-0.0678,-0.0038,0.0003
H14,-2.823,8.809,1.074,-2.707,8.440,1.167,0.0085,-0.0552,0.0074,0.0110
H15,-3.963,7.093,3.733,-3.972,7.183,3.970,-0.0174,0.0188,0.0161,0.0028
H16,-0.438,7.856,3.583,-0.723,7.895,3.782,-0.0605,-0.0135,-0.0274,0.0056
H17,-5.431,3.561,1.239,-5.712,3.548,1.286,-0.0437,-0.0048,-0.0047,0.0061
H18,-4.770,-0.297,-0.367,-4.880,-0.722,-0.310,-0.0857,-0.0549,-0.0334,0.0154
H19,-1.635,-3.821,-2.315,-1.838,-3.472,-2.131,0.0146,0.0105,0.0271,0.0028
H20,2.897,-1.873,-2.734,2.978,-2.134,-2.795,-0.0108,-0.0432,0.0071,0.0050
H21,4.641,-3.200,1.127,4.563,-3.142,1.043,-0.0057,0.0056,-0.0329,0.0018
H22,2.942,-5.613,1.691,2.654,-5.509,1.482,0.0205,0.0285,-0.0763,0.0065
H23,4.520,-6.822,-2.495,4.613,-6.935,-2.495,-0.0406,-0.0447,-0.0691,0.0006
H24,3.111,0.684,0.636,3.082,0.601,0.433,0.2698,-0.0618,-0.0244,0.0011
H25,2.158,4.763,2.075,2.218,4.822,2.042,0.0386,0.0337,0.0150,0.0019

Sum of the work: 0.4099 hartree. Energy above the relaxed shape: 0.4298 hartree

## OCCC/C(O)=C/c1ccco1

atom,x (bohr),y (bohr),z (bohr),x0 (bohr),y0 (bohr),z0 (bohr),Fx (hartree/bohr),Fy (hartree/bohr),Fz (hartree/bohr),work (hartree)
O1,-0.731,3.535,5.650,-0.651,3.574,5.732,-0.0258,0.0136,0.0416,0.0009
C2,-1.274,0.947,5.628,-1.078,0.938,5.542,0.0719,-0.0034,-0.0906,0.0110
C3,-3.453,0.165,3.974,-3.437,0.300,4.028,-0.0254,0.0719,0.0004,0.0047
C4,-3.634,1.366,1.230,-3.500,1.478,1.377,0.1202,0.0826,0.0985,0.0199
C5,-1.192,0.981,-0.127,-1.169,0.999,-0.142,-0.0055,-0.0065,-0.0198,0.0000
O6,0.653,2.643,0.470,0.724,2.638,0.463,0.0538,0.0044,-0.0189,0.0020
C7,-0.847,-0.823,-1.852,-0.952,-0.854,-1.870,-0.0670,-0.0519,-0.0156,0.0045
C8,1.303,-1.482,-3.344,1.260,-1.443,-3.345,0.0026,-0.0190,-0.0269,-0.0004
C9,1.666,-3.337,-5.213,1.734,-3.233,-5.133,0.0659,0.0774,0.0406,0.0079
C10,4.360,-2.817,-5.991,4.298,-2.894,-5.919,-0.0617,-0.0203,0.0180,0.0033
C11,5.157,-0.909,-4.514,5.215,-0.929,-4.570,0.0418,-0.0580,-0.0810,0.0041
O12,3.499,-0.033,-3.111,3.395,-0.011,-2.982,-0.1018,0.0333,0.0842,0.0111
H13,-0.011,4.123,4.142,0.065,4.095,4.147,0.0084,-0.0046,-0.0236,0.0003
H14,-1.317,0.237,7.417,-1.291,0.238,7.465,-0.0133,-0.0119,0.0523,0.0011
H15,0.538,0.076,4.823,0.566,0.002,4.714,-0.0213,-0.0001,0.0076,-0.0007
H16,-5.062,0.986,5.011,-5.099,0.956,5.057,-0.0059,-0.0114,-0.0067,0.0001
H17,-3.615,-1.754,3.801,-3.569,-1.754,3.868,-0.0034,-0.0512,0.0014,0.0000
H18,-3.661,3.565,1.623,-3.735,3.519,1.549,-0.0040,-0.0405,-0.0092,0.0014
H19,-5.242,0.941,0.469,-5.130,0.754,0.353,-0.0868,-0.0338,-0.0555,0.0015
H20,2.324,2.295,-0.559,2.205,2.234,-0.525,-0.0572,0.0052,0.0305,0.0038
H21,-2.754,-2.154,-2.231,-2.585,-2.030,-2.207,0.0589,0.0375,0.0091,0.0074
H22,0.250,-4.560,-5.759,0.408,-4.624,-5.797,-0.0187,-0.0262,-0.0150,-0.0004
H23,5.294,-3.853,-7.362,5.319,-3.970,-7.307,0.0210,-0.0129,-0.0208,0.0004
H24,6.805,0.047,-4.575,7.008,0.016,-4.500,0.0533,0.0256,-0.0008,0.0050

Sum of the work: 0.0889 hartree. Energy above the relaxed shape: 0.0895 hartree

## Cc1ccc([C@@H](O)[C@H](O)C=O)cc1

atom,x (bohr),y (bohr),z (bohr),x0 (bohr),y0 (bohr),z0 (bohr),Fx (hartree/bohr),Fy (hartree/bohr),Fz (hartree/bohr),work (hartree)
C1,1.714,7.365,0.484,1.714,7.365,0.484,0.0005,0.0000,-0.0005,0.0000
C2,0.894,4.648,0.561,0.894,4.648,0.561,-0.0006,0.0003,-0.0004,0.0000
C3,-1.397,3.893,-0.504,-1.397,3.893,-0.504,0.0002,0.0000,0.0004,0.0000
C4,-2.197,1.395,-0.382,-2.197,1.395,-0.382,-0.0005,-0.0007,0.0000,0.0000
C5,-0.713,-0.414,0.824,-0.713,-0.414,0.824,0.0026,-0.0032,-0.0049,0.0000
C6,-1.520,-3.137,0.884,-1.520,-3.137,0.884,0.0046,-0.0078,0.0333,0.0000
O7,-4.151,-3.272,1.294,-4.151,-3.272,1.294,0.0019,-0.0015,-0.0044,0.0000
C8,-0.754,-4.717,-1.308,-0.923,-4.498,-1.616,-0.0656,0.1043,-0.1029,0.0328
O9,-1.989,-6.926,-1.550,-1.989,-6.926,-1.550,0.0111,-0.0365,0.0184,0.0000
C10,1.886,-4.668,-2.067,1.886,-4.668,-2.067,0.0163,-0.0129,0.0228,0.0000
O11,2.940,-6.695,-2.149,2.940,-6.695,-2.149,0.0146,-0.0108,-0.0126,0.0000
C12,1.572,0.325,1.899,1.572,0.325,1.899,-0.0002,0.0007,-0.0002,0.0000
C13,2.370,2.825,1.759,2.370,2.825,1.759,-0.0003,-0.0009,0.0003,0.0000
H14,1.179,8.338,2.220,1.179,8.338,2.220,-0.0001,0.0001,0.0002,0.0000
H15,3.757,7.519,0.288,3.757,7.519,0.288,-0.0003,0.0000,0.0001,0.0000
H16,0.835,8.360,-1.088,0.835,8.360,-1.088,0.0001,-0.0002,0.0002,0.0000
H17,-2.573,5.283,-1.437,-2.573,5.283,-1.437,0.0001,-0.0001,0.0001,0.0000
H18,-3.993,0.845,-1.184,-3.993,0.845,-1.184,0.0004,-0.0002,-0.0001,0.0000
H19,-0.506,-4.122,2.398,-0.506,-4.122,2.398,-0.0028,0.0063,0.0149,0.0000
H20,-4.624,-5.002,0.984,-4.624,-5.002,0.984,-0.0013,0.0008,0.0000,0.0000
H21,-1.775,-3.395,-3.149,-1.775,-3.395,-3.149,0.0295,-0.0242,0.0395,0.0000
H22,-0.588,-8.098,-1.651,-0.588,-8.098,-1.651,-0.0043,-0.0139,-0.0012,0.0000
H23,2.926,-2.887,-2.293,2.926,-2.887,-2.293,-0.0062,0.0006,-0.0032,0.0000
H24,2.731,-1.056,2.867,2.731,-1.056,2.867,0.0002,-0.0003,0.0002,0.0000
H25,4.150,3.366,2.606,4.150,3.366,2.606,0.0002,0.0001,0.0001,0.0000

Sum of the work: 0.0328 hartree. Energy above the relaxed shape: 0.0378 hartree